Isomers of C13H18N4, computed (gas phase, 298.15 K, ±0.3 kcal/mol)

isomer: enthalpy above the lowest of these (kcal/mol)
C(=N\C1CCCCC1)/[C@@H]1Cc2nnccc2N1: 0.0
C(=N/C1CCCCC1)/[C@@H]1Cc2nnccc2N1: 6.2